# Conformers of C#C[C@H](CS)[C@H](S)OC(=O)[C@@H]1CC[C@H](C(F)F)C1 (computed, isolated molecules, atoms numbered as in the SMILES, hydrogens last, machine-learned potential, ±0.004 eV)

| conformer | shape | ΔE (eV) |
| --- | --- | --- |
| 1 | C2-C3-C4-S5 66°; C3-C4-S5-H23 -61°; C2-C3-C6-S7 -173°; C3-C6-S7-H25 165°; C3-C6-O8-C9 -163° | 0.000 |
| 2 | C2-C3-C4-S5 179°; C3-C4-S5-H23 82°; C2-C3-C6-S7 68°; C3-C6-S7-H25 -51°; C3-C6-O8-C9 -80° | 0.006 |
| 3 | C2-C3-C4-S5 -67°; C3-C4-S5-H23 -82°; C2-C3-C6-S7 -66°; C3-C6-S7-H25 167°; C3-C6-O8-C9 -161° | 0.014 |
| 4 | C2-C3-C4-S5 178°; C3-C4-S5-H23 -60°; C2-C3-C6-S7 61°; C3-C6-S7-H25 -52°; C3-C6-O8-C9 -84° | 0.033 |
| 5 | C2-C3-C4-S5 64°; C3-C4-S5-H23 69°; C2-C3-C6-S7 64°; C3-C6-S7-H25 -52°; C3-C6-O8-C9 -79° | 0.049 |